# Calculated reaction enthalpies from bond strengths (isolated molecules, 298.15 K, bond dissociation enthalpies in kcal/mol, from a machine-learned potential, ±0.5 kcal/mol)

Fc1ccc(C2C=COC2)cc1 + chloromethane (CCl) -> methane (C) + Fc1ccc(C2C=COC2Cl)cc1
Broken: H-C in Fc1ccc(C2C=COC2)cc1 94.2, C-Cl in chloromethane (CCl) 83.6
Formed: H-C in methane (C) 104.7, C-Cl in Fc1ccc(C2C=COC2Cl)cc1 81.4
ΔH = 177.8 - 186.1 = -8.3 kcal/mol

N#Cc1ccc(C2C=COC2)cc1 + hydrogen ([H][H]) -> C1=CC(c2ccccc2)CO1 + hydrogen cyanide (C#N)
Broken: C-C in N#Cc1ccc(C2C=COC2)cc1 134.2, H-H in hydrogen ([H][H]) 104.1
Formed: C-H in C1=CC(c2ccccc2)CO1 112.8, C-H in hydrogen cyanide (C#N) 126.3
ΔH = 238.3 - 239.1 = -0.8 kcal/mol

NC1C=COC1 + hydrogen ([H][H]) -> ammonia (N) + C1=COCC1
Broken: N-C in NC1C=COC1 69.9, H-H in hydrogen ([H][H]) 104.1
Formed: N-H in ammonia (N) 107.2, C-H in C1=COCC1 82.3
ΔH = 174.0 - 189.5 = -15.5 kcal/mol

NCC1C=COC1 + chlorine (ClCl) -> hydrogen chloride (Cl) + NC(Cl)C1C=COC1
Broken: H-C in NCC1C=COC1 91.4, Cl-Cl in chlorine (ClCl) 57.8
Formed: H-Cl in hydrogen chloride (Cl) 103.0, C-Cl in NC(Cl)C1C=COC1 82.1
ΔH = 149.2 - 185.1 = -35.9 kcal/mol

Nc1ccc(C2C=COC2)cc1 + bromine (BrBr) -> Nc1ccc(Br)cc1 + BrC1C=COC1
Broken: C-C in Nc1ccc(C2C=COC2)cc1 86.2, Br-Br in bromine (BrBr) 46.0
Formed: C-Br in Nc1ccc(Br)cc1 83.0, C-Br in BrC1C=COC1 54.9
ΔH = 132.2 - 137.9 = -5.7 kcal/mol

O=[N+]([O-])C1C=COC1 + chlorine (ClCl) -> O=[N+]([O-])C1C=COC1Cl + hydrogen chloride (Cl)
Broken: C-H in O=[N+]([O-])C1C=COC1 94.6, Cl-Cl in chlorine (ClCl) 57.8
Formed: C-Cl in O=[N+]([O-])C1C=COC1Cl 78.5, H-Cl in hydrogen chloride (Cl) 103.0
ΔH = 152.4 - 181.5 = -29.1 kcal/mol